Electron affinities of radicals (calculated, gas phase, 298.15 K, ±0.5 kcal/mol)

radical	anion	electron affinity (kcal/mol)
OCCC1C[N]COC1	OCCC1C[N-]COC1	38.7
[O]CCC1COC1	[O-]CCC1COC1	49.0
[O]CCC1CNCOC1	[O-]CCC1CNCOC1	50.9